# Computed vibrations (gas phase, harmonic)

## CC(C)(C)[C@@H]1O[C@@H]1C1CC1, C9H16O

Harmonic vibrations (cm^-1): 38, 48, 148, 174, 231, 245, 274, 277, 284, 330, 340, 383, 402, 456, 528, 619, 721, 774, 834, 839, 849, 908, 930, 950, 957, 966, 975, 992, 1044, 1053, 1058, 1077, 1117, 1138, 1155, 1204, 1222, 1226, 1243, 1262, 1289, 1336, 1351, 1399, 1400, 1420, 1443, 1475, 1488, 1493, 1500, 1502, 1511, 1515, 1528, 1543, 3024, 3028, 3038, 3066, 3079, 3100, 3105, 3105, 3110, 3114, 3130, 3143, 3148, 3230, 3234, 3247
Zero-point energy: 612.3 kJ/mol
Entropy at 298.15 K (vibrations below 60 cm^-1 counted as 60): 425.7 J/(mol K)
Rotational constants (GHz): 2.453, 0.821, 0.746

## CC(C)(C)[C@@H]1O[C@H]1C1CC1, C9H16O

Harmonic vibrations (cm^-1): 60, 88, 111, 157, 217, 236, 259, 270, 294, 310, 346, 370, 435, 475, 537, 598, 765, 787, 800, 832, 860, 911, 941, 954, 956, 964, 973, 1022, 1051, 1055, 1057, 1088, 1107, 1132, 1146, 1170, 1208, 1223, 1247, 1260, 1278, 1322, 1360, 1400, 1400, 1411, 1427, 1463, 1487, 1492, 1496, 1503, 1511, 1513, 1515, 1533, 3024, 3028, 3034, 3092, 3100, 3103, 3104, 3108, 3115, 3119, 3134, 3149, 3152, 3166, 3238, 3250
Zero-point energy: 611.9 kJ/mol
Entropy at 298.15 K (vibrations below 60 cm^-1 counted as 60): 426.4 J/(mol K)
Rotational constants (GHz): 2.918, 0.716, 0.710

## CC(C)(C)[C@@H]1O[C@@H]1[SiH3], C6H14OSi

Harmonic vibrations (cm^-1): 48, 148, 177, 187, 224, 245, 269, 281, 301, 328, 361, 391, 514, 532, 579, 677, 698, 780, 834, 916, 938, 945, 954, 961, 963, 967, 980, 1042, 1050, 1105, 1157, 1244, 1263, 1271, 1337, 1364, 1400, 1400, 1422, 1458, 1488, 1492, 1496, 1511, 1516, 1532, 2246, 2252, 2284, 3026, 3029, 3038, 3070, 3083, 3102, 3106, 3106, 3109, 3114, 3131
Zero-point energy: 487.1 kJ/mol
Entropy at 298.15 K (vibrations below 60 cm^-1 counted as 60): 406.4 J/(mol K)
Rotational constants (GHz): 2.702, 1.144, 1.024

## CC(C)(C)[C@@H]1O[C@H]1c1ccc(F)cc1, C12H15FO

Harmonic vibrations (cm^-1): 36, 55, 64, 103, 182, 197, 226, 239, 266, 286, 298, 346, 358, 387, 415, 423, 430, 470, 522, 548, 574, 641, 723, 771, 792, 832, 846, 853, 882, 927, 949, 954, 960, 964, 965, 984, 1033, 1048, 1052, 1109, 1125, 1152, 1173, 1224, 1248, 1258, 1264, 1275, 1312, 1319, 1328, 1368, 1400, 1401, 1425, 1440, 1486, 1491, 1492, 1498, 1511, 1513, 1532, 1556, 1645, 1662, 3027, 3029, 3036, 3087, 3102, 3106, 3107, 3110, 3116, 3121, 3143, 3178, 3198, 3216, 3217
Zero-point energy: 637.6 kJ/mol
Entropy at 298.15 K (vibrations below 60 cm^-1 counted as 60): 480.7 J/(mol K)
Rotational constants (GHz): 1.928, 0.292, 0.282